Proton affinities, calculated (isolated molecules, 298.15 K, ±1.9 kJ/mol)

Fc1cccc(F)n1

ion formed	atom	proton affinity (kJ/mol)
Fc1cccc(F)[nH+]1	N	839.5

COc1ccc2cc(SC)oc2c1

ion formed	atom	proton affinity (kJ/mol)
COc1ccc2cc([SH+]C)oc2c1	S	836.5
C[OH+]c1ccc2cc(SC)oc2c1	O	798.0

C=CC(Br)N=C=O

ion formed	atom	proton affinity (kJ/mol)
C=CC(Br)[NH+]=C=O	N	757.9
C=CC(Br)N=C=[OH+]	O	699.3